# Enthalpies of isomers of C12H17NO3S2 (calculated, isolated molecules, 298.15 K, machine-learned potential, ±0.8 kcal/mol)

| isomer | enthalpy above the lowest of these (kcal/mol) |
| --- | --- |
| COc1cc(SCC(C)(C)C)c(S)cc1[N+](=O)[O-] | 64.8 |
| C=C(C#N)[C@@]12CCCC[C@H](S(C)(=O)=O)[C@@H]1COS2 | 34.4 |
| Cc1ncc(CS(=O)(=O)[C@@H]2CCSC2)cc1CO | 0.0 |